# Calculated deprotonation enthalpies (isolated molecules, 298.15 K, ±0.6 kcal/mol)

## O=C(NCF)c1cccc(CO)c1

ion formed: atom, deprotonation enthalpy (kcal/mol)
- O=C([N-]CF)c1cccc(CO)c1: N, 341.1
- O=C(NCF)c1cccc(C[O-])c1: O, 356.7

## O=C(NCF)c1cccc(Cl)c1

- O=C([N-]CF)c1cccc(Cl)c1: N, 341.1

## O=C(NCF)c1cccc(O)c1

- O=C(NCF)c1cccc([O-])c1: O, 339.0
- O=C([N-]CF)c1cccc(O)c1: N, 344.4

## O=C(NCF)c1cccc(S)c1

- O=C(NCF)c1cccc([S-])c1: S, 328.6
- O=C([N-]CF)c1cccc(S)c1: N, 340.6

## O=C(NCO)c1cccc(C2CC2)c1

- O=C([N-]CO)c1cccc(C2CC2)c1: N, 346.3
- O=C(NC[O-])c1cccc(C2CC2)c1: O, 360.2

## O=C(NCO)c1cccc(CO)c1

- O=C([N-]CO)c1cccc(CO)c1: N, 344.1
- O=C(NCO)c1cccc(C[O-])c1: O, 359.7
- O=C(NC[O-])c1cccc(CO)c1: O, 361.1

## O=C(NCO)c1cccc(Cc2ccccc2)c1

- O=C([N-]CO)c1cccc(Cc2ccccc2)c1: N, 346.1
- O=C(NC[O-])c1cccc(Cc2ccccc2)c1: O, 362.8

## O=C(NCO)c1cccc(O)c1

- O=C(NCO)c1cccc([O-])c1: O, 339.5
- O=C([N-]CO)c1cccc(O)c1: N, 345.4
- O=C(NC[O-])c1cccc(O)c1: O, 361.7

## O=C(NCO)c1cccc(S)c1

- O=C(NCO)c1cccc([S-])c1: S, 331.1
- O=C([N-]CO)c1cccc(S)c1: N, 343.7
- O=C(NC[O-])c1cccc(S)c1: O, 355.7

## O=C(NCS)c1cccc(-c2ccccc2)c1

- O=C(NC[S-])c1cccc(-c2ccccc2)c1: S, 341.6
- O=C([N-]CS)c1cccc(-c2ccccc2)c1: N, 343.3

## O=C(NCS)c1cccc(Br)c1

- O=C(NC[S-])c1cccc(Br)c1: S, 339.6
- O=C([N-]CS)c1cccc(Br)c1: N, 340.2

## O=C(NCS)c1cccc(C(F)(F)F)c1

- O=C(NC[S-])c1cccc(C(F)(F)F)c1: S, 338.5
- O=C([N-]CS)c1cccc(C(F)(F)F)c1: N, 338.6